## Computed reaction energies (gas phase, 298.15 K, ±3 kJ/mol)

reaction	type	ΔH (kJ/mol)	Gibbs energy of reaction (kJ/mol)
C=Cc1ccnc(C#N)c1 + C=CC=C (1,3-butadiene) -> N#Cc1cc(C2CC=CCC2)ccn1	Diels-Alder reaction with 1,3-butadiene	-161	-98
C=Cc1ccnc(C#N)c1 + C (methane) -> C=C (ethylene) + Cc1ccnc(C#N)c1	exchange of groups with methane	25	19
C=Cc1ccnc(C#N)c1 + [H][H] (hydrogen) -> CCc1ccnc(C#N)c1	hydrogenation of the C=C bond	-122	-86